Vibrations (computed, isolated molecules, harmonic):

Cc1ncc(C(N)=O)cc1/N=C/[C@H]1C[C@H](O)C1, C12H15N3O2:

Frequencies (harmonic, cm-1): 21, 42, 46, 76, 82, 98, 111, 143, 173, 196, 226, 246, 301, 313, 337, 350, 357, 417, 427, 458, 474, 488, 527, 553, 588, 617, 634, 684, 723, 748, 775, 799, 826, 851, 922, 934, 946, 954, 959, 971, 1004, 1009, 1048, 1062, 1078, 1099, 1121, 1133, 1149, 1177, 1200, 1202, 1255, 1256, 1268, 1276, 1284, 1312, 1326, 1378, 1383, 1385, 1409, 1430, 1439, 1467, 1479, 1490, 1499, 1509, 1604, 1629, 1641, 1702, 1755, 3020, 3042, 3048, 3071, 3076, 3086, 3108, 3137, 3150, 3158, 3168, 3201, 3603, 3737, 3846
Zero-point energy: 683.7 kJ/mol
Entropy at 298.15 K (vibrations below 60 cm^-1 counted as 60): 547.1 J/(mol K)
Rotational constants (GHz): 1.057, 0.207, 0.179

Cc1ncc(C(N)=O)cc1/N=C\[C@H]1C[C@H](O)C1, C12H15N3O2:

Frequencies (harmonic, cm-1): 13, 35, 49, 62, 94, 102, 116, 122, 189, 199, 264, 288, 300, 312, 342, 354, 374, 408, 430, 455, 465, 517, 530, 553, 599, 616, 642, 686, 704, 753, 776, 785, 819, 887, 900, 926, 934, 953, 957, 965, 1004, 1008, 1018, 1062, 1091, 1100, 1102, 1125, 1158, 1189, 1195, 1217, 1252, 1258, 1271, 1276, 1293, 1310, 1326, 1346, 1384, 1405, 1414, 1445, 1451, 1472, 1479, 1490, 1500, 1508, 1601, 1628, 1641, 1701, 1754, 3043, 3058, 3062, 3084, 3093, 3107, 3120, 3124, 3131, 3160, 3168, 3198, 3601, 3735, 3830
Zero-point energy: 684.6 kJ/mol
Entropy at 298.15 K (vibrations below 60 cm^-1 counted as 60): 544.8 J/(mol K)
Rotational constants (GHz): 0.658, 0.279, 0.209

Cc1ncc(/C=C/P(C)C)cc1Cl, C10H13ClNP:

Frequencies (harmonic, cm-1): 18, 52, 64, 71, 135, 146, 186, 194, 200, 204, 231, 258, 281, 283, 358, 374, 440, 452, 476, 555, 574, 687, 698, 722, 729, 780, 810, 813, 837, 892, 922, 924, 948, 956, 968, 1001, 1007, 1061, 1079, 1202, 1232, 1266, 1269, 1304, 1314, 1328, 1338, 1409, 1417, 1467, 1467, 1477, 1480, 1482, 1490, 1505, 1585, 1634, 1660, 3024, 3026, 3046, 3102, 3110, 3112, 3113, 3130, 3130, 3142, 3163, 3165, 3204
Zero-point energy: 539.4 kJ/mol
Entropy at 298.15 K (vibrations below 60 cm^-1 counted as 60): 510.8 J/(mol K)
Rotational constants (GHz): 1.330, 0.237, 0.212

Cc1ncc(/C=C\P(C)C)cc1Cl, C10H13ClNP:

Frequencies (harmonic, cm-1): 22, 56, 74, 106, 139, 156, 172, 186, 208, 223, 227, 252, 272, 312, 394, 435, 453, 461, 478, 571, 632, 670, 688, 710, 721, 731, 748, 800, 835, 896, 925, 935, 944, 957, 971, 986, 1007, 1062, 1082, 1190, 1235, 1251, 1279, 1306, 1316, 1331, 1396, 1412, 1420, 1466, 1468, 1478, 1480, 1482, 1490, 1504, 1581, 1630, 1643, 3030, 3035, 3045, 3109, 3120, 3123, 3123, 3130, 3133, 3148, 3160, 3161, 3184
Zero-point energy: 540.4 kJ/mol
Entropy at 298.15 K (vibrations below 60 cm^-1 counted as 60): 501.7 J/(mol K)
Rotational constants (GHz): 1.121, 0.342, 0.281

Cc1ncc(/C=C/c2ccns2)nc1/C=N/c1nccnc1C, C16H14N6S:

Frequencies (harmonic, cm-1): 15, 20, 31, 45, 55, 74, 84, 104, 114, 122, 153, 155, 198, 202, 248, 258, 280, 299, 335, 360, 372, 392, 457, 470, 480, 526, 536, 548, 569, 584, 601, 604, 649, 659, 678, 715, 747, 771, 778, 796, 811, 820, 852, 867, 868, 876, 916, 924, 940, 982, 990, 995, 999, 1013, 1029, 1061, 1062, 1065, 1101, 1175, 1190, 1204, 1205, 1230, 1236, 1268, 1284, 1285, 1295, 1300, 1329, 1343, 1371, 1400, 1413, 1418, 1441, 1453, 1466, 1477, 1482, 1487, 1491, 1502, 1546, 1572, 1578, 1604, 1614, 1672, 1685, 3048, 3054, 3094, 3116, 3121, 3155, 3157, 3158, 3170, 3177, 3181, 3199, 3205, 3229
Zero-point energy: 731.7 kJ/mol
Entropy at 298.15 K (vibrations below 60 cm^-1 counted as 60): 628.8 J/(mol K)
Rotational constants (GHz): 0.455, 0.086, 0.074